**Vibrations (calculated, gas phase, harmonic)**

CC(C)/C=C/c1cccc(-c2ccc(F)cc2)c1, C17H17F:

Frequencies (harmonic, cm-1): 13, 41, 45, 71, 83, 92, 117, 195, 227, 237, 254, 261, 282, 306, 328, 392, 403, 408, 425, 440, 476, 511, 537, 565, 609, 615, 648, 710, 710, 734, 800, 829, 832, 853, 859, 864, 912, 915, 925, 931, 962, 970, 974, 979, 989, 995, 1015, 1034, 1068, 1112, 1113, 1135, 1166, 1178, 1188, 1200, 1217, 1266, 1278, 1293, 1313, 1320, 1329, 1332, 1346, 1351, 1388, 1400, 1419, 1430, 1474, 1494, 1496, 1508, 1515, 1519, 1556, 1623, 1639, 1652, 1660, 1706, 3028, 3030, 3034, 3100, 3106, 3117, 3119, 3126, 3136, 3175, 3184, 3185, 3191, 3192, 3202, 3216, 3216
Zero-point energy: 762.1 kJ/mol
Entropy at 298.15 K (vibrations below 60 cm^-1 counted as 60): 545.7 J/(mol K)
Rotational constants (GHz): 0.650, 0.178, 0.147

C=C[C@@H](CC(C)=O)O/C=C\c1ccco1, C12H14O3:

Frequencies (harmonic, cm-1): 17, 26, 40, 63, 71, 84, 93, 151, 160, 209, 214, 263, 300, 358, 374, 410, 484, 497, 530, 608, 612, 623, 682, 696, 737, 750, 763, 816, 830, 876, 884, 901, 915, 932, 953, 957, 986, 1008, 1018, 1028, 1079, 1102, 1111, 1133, 1163, 1171, 1207, 1229, 1249, 1262, 1286, 1299, 1317, 1358, 1383, 1398, 1407, 1453, 1466, 1469, 1475, 1484, 1538, 1616, 1694, 1705, 1776, 3038, 3047, 3060, 3109, 3117, 3145, 3161, 3165, 3184, 3222, 3240, 3260, 3285, 3292
Zero-point energy: 616.5 kJ/mol
Entropy at 298.15 K (vibrations below 60 cm^-1 counted as 60): 528.3 J/(mol K)
Rotational constants (GHz): 0.847, 0.349, 0.278

CCn1c(F)ccc1NP(C)C, C8H14FN2P:

Frequencies (harmonic, cm-1): 36, 44, 70, 80, 111, 191, 198, 218, 229, 241, 270, 291, 305, 337, 372, 402, 415, 557, 595, 626, 661, 686, 713, 726, 732, 757, 795, 826, 830, 859, 870, 918, 970, 983, 1006, 1027, 1114, 1180, 1221, 1241, 1310, 1313, 1324, 1335, 1387, 1396, 1418, 1424, 1460, 1467, 1473, 1482, 1486, 1500, 1510, 1525, 1572, 1627, 3024, 3025, 3044, 3081, 3111, 3115, 3122, 3124, 3127, 3129, 3145, 3256, 3278, 3606
Zero-point energy: 561.6 kJ/mol
Entropy at 298.15 K (vibrations below 60 cm^-1 counted as 60): 488.4 J/(mol K)
Rotational constants (GHz): 1.318, 0.554, 0.465

C#CC/C(Cc1ccc(C(F)(F)F)cc1)=N/O, C12H10F3NO:

Frequencies (harmonic, cm-1): 5, 17, 23, 48, 61, 115, 119, 162, 228, 248, 299, 312, 325, 345, 380, 390, 408, 423, 432, 456, 509, 544, 585, 603, 643, 645, 648, 663, 682, 743, 778, 812, 852, 860, 868, 927, 946, 965, 981, 996, 1005, 1039, 1090, 1125, 1173, 1176, 1205, 1208, 1222, 1229, 1283, 1322, 1333, 1342, 1355, 1360, 1412, 1451, 1466, 1491, 1558, 1630, 1668, 1714, 2178, 3038, 3072, 3112, 3141, 3179, 3186, 3203, 3216, 3462, 3843
Zero-point energy: 517.6 kJ/mol
Entropy at 298.15 K (vibrations below 60 cm^-1 counted as 60): 534.2 J/(mol K)
Rotational constants (GHz): 0.894, 0.217, 0.190

N#Cn1nc(CN)c(O)c1C#COC[N+](=O)[O-], C8H7N5O4:

Frequencies (harmonic, cm-1): 8, 29, 37, 57, 70, 72, 112, 139, 156, 198, 248, 277, 298, 321, 347, 374, 393, 420, 430, 474, 477, 497, 565, 578, 596, 621, 669, 697, 713, 741, 759, 873, 904, 917, 982, 1011, 1062, 1099, 1112, 1180, 1208, 1240, 1298, 1305, 1342, 1377, 1389, 1404, 1414, 1442, 1485, 1507, 1524, 1539, 1645, 1662, 1690, 2306, 2356, 3044, 3088, 3110, 3204, 3508, 3529, 3596
Zero-point energy: 435.0 kJ/mol
Entropy at 298.15 K (vibrations below 60 cm^-1 counted as 60): 545.3 J/(mol K)
Rotational constants (GHz): 0.786, 0.226, 0.191